Conformers (calculated, isolated molecules, atoms numbered as in the SMILES, hydrogens last, from a machine-learned potential, ±0.1 kcal/mol)

CCCO/C=C/N(C)C:

conformer	shape	ΔE (kcal/mol)
1	C1-C2-C3-O4 -63°; C2-C3-O4-C5 178°; C3-O4-C5-C6 4°; C5-C6-N7-C8 5°	0.00
2	C1-C2-C3-O4 -64°; C2-C3-O4-C5 -180°; C3-O4-C5-C6 -4°; C5-C6-N7-C8 -5°	0.01
3	C1-C2-C3-O4 -179°; C2-C3-O4-C5 179°; C3-O4-C5-C6 4°; C5-C6-N7-C8 5°	0.15
4	C1-C2-C3-O4 63°; C2-C3-O4-C5 -175°; C3-O4-C5-C6 -141°; C5-C6-N7-C8 136°	0.97
5	C1-C2-C3-O4 -179°; C2-C3-O4-C5 -73°; C3-O4-C5-C6 138°; C5-C6-N7-C8 -5°	1.40

CCCO/C=C\N(C)C:

conformer	shape	ΔE (kcal/mol)
1	C1-C2-C3-O4 -63°; C2-C3-O4-C5 -178°; C3-O4-C5-C6 -147°; C5-C6-N7-C8 18°	0.00
2	C1-C2-C3-O4 63°; C2-C3-O4-C5 175°; C3-O4-C5-C6 149°; C5-C6-N7-C8 -21°	0.01
3	C1-C2-C3-O4 54°; C2-C3-O4-C5 68°; C3-O4-C5-C6 -145°; C5-C6-N7-C8 -177°	0.31
4	C1-C2-C3-O4 -179°; C2-C3-O4-C5 176°; C3-O4-C5-C6 156°; C5-C6-N7-C8 -22°	0.39
5	C1-C2-C3-O4 -62°; C2-C3-O4-C5 -177°; C3-O4-C5-C6 -157°; C5-C6-N7-C8 -23°	0.52

CC(=O)N/C=C/c1ccc(C)cc1:

conformer	shape	ΔE (kcal/mol)
1	C1-C2-N4-C5 -180°; C2-N4-C5-C6 180°; C5-C6-C7-C8 174°	0.00
2	C1-C2-N4-C5 -2°; C2-N4-C5-C6 -176°; C5-C6-C7-C8 -163°	1.46
3	C1-C2-N4-C5 -1°; C2-N4-C5-C6 -177°; C5-C6-C7-C8 -164°	1.46
4	C1-C2-N4-C5 -177°; C2-N4-C5-C6 0°; C5-C6-C7-C8 -159°	2.20
5	C1-C2-N4-C5 -5°; C2-N4-C5-C6 -31°; C5-C6-C7-C8 159°	4.51

CC(=O)N/C=C\c1ccc(C)cc1:

conformer	shape	ΔE (kcal/mol)
1	C1-C2-N4-C5 -173°; C2-N4-C5-C6 178°; C5-C6-C7-C8 42°	0.00
2	C1-C2-N4-C5 -4°; C2-N4-C5-C6 179°; C5-C6-C7-C8 -39°	1.57